Computed conformers (gas phase, atoms numbered as in the SMILES, hydrogens last, ±0.004 eV)

**C=CC(=C)C(N)=O**

conformer: shape | ΔE (eV)
1: C1-C2-C3-C4 -178°; C2-C3-C5-N6 139°; C3-C5-N6-H13 -174° | 0.000
2: C1-C2-C3-C4 45°; C2-C3-C5-N6 12°; C3-C5-N6-H13 17° | 0.031
3: C1-C2-C3-C4 33°; C2-C3-C5-N6 152°; C3-C5-N6-H13 -173° | 0.035
4: C1-C2-C3-C4 24°; C2-C3-C5-N6 -159°; C3-C5-N6-H13 173° | 0.062

**C=CC(=C)C1CC1**

1: C1-C2-C3-C4 -177°; C2-C3-C5-C6 -154° | 0.000
2: C1-C2-C3-C4 37°; C2-C3-C5-C6 -86° | 0.115
3: C1-C2-C3-C4 34°; C2-C3-C5-C6 84° | 0.133

**C=CC(=C)[C@@H]1CO1**

1: C1-C2-C3-C4 -175°; C2-C3-C5-C6 -103° | 0.000
2: C1-C2-C3-C4 176°; C2-C3-C5-C6 141° | 0.059
3: C1-C2-C3-C4 -35°; C2-C3-C5-C6 -109° | 0.110
4: C1-C2-C3-C4 36°; C2-C3-C5-C6 -107° | 0.112
5: C1-C2-C3-C4 -36°; C2-C3-C5-C6 136° | 0.171

**C=CC(=C)/C=C\B(O)O**

1: C1-C2-C3-C4 175°; C2-C3-C5-C6 121°; C5-C6-B7-O8 -178°; C6-B7-O8-H17 179°; C6-B7-O9-H18 4° | 0.000
2: C1-C2-C3-C4 175°; C2-C3-C5-C6 122°; C5-C6-B7-O8 -2°; C6-B7-O8-H17 4°; C6-B7-O9-H18 -1° | 0.108
3: C1-C2-C3-C4 174°; C2-C3-C5-C6 129°; C5-C6-B7-O8 163°; C6-B7-O8-H17 -2°; C6-B7-O9-H18 -177° | 0.153
4: C1-C2-C3-C4 -171°; C2-C3-C5-C6 60°; C5-C6-B7-O8 33°; C6-B7-O8-H17 -179°; C6-B7-O9-H18 2° | 0.203

**C=CC(=C)/C=C/C(=C)C**

1: C1-C2-C3-C4 46°; C2-C3-C5-C6 8°; C5-C6-C7-C8 -179° | 0.000
2: C1-C2-C3-C4 -173°; C2-C3-C5-C6 -142°; C5-C6-C7-C8 -180° | 0.004
3: C1-C2-C3-C4 -156°; C2-C3-C5-C6 24°; C5-C6-C7-C8 -179° | 0.032
4: C1-C2-C3-C4 37°; C2-C3-C5-C6 -147°; C5-C6-C7-C8 -180° | 0.110
5: C1-C2-C3-C4 -173°; C2-C3-C5-C6 -141°; C5-C6-C7-C8 34° | 0.132

**C=CC(=C)/C=C/C(F)F**

1: C1-C2-C3-C4 44°; C2-C3-C5-C6 7°; C5-C6-C7-F8 -121° | 0.000
2: C1-C2-C3-C4 174°; C2-C3-C5-C6 139°; C5-C6-C7-F8 124° | 0.001
3: C1-C2-C3-C4 157°; C2-C3-C5-C6 -25°; C5-C6-C7-F8 121° | 0.026
4: C1-C2-C3-C4 175°; C2-C3-C5-C6 139°; C5-C6-C7-F8 -123° | 0.027
5: C1-C2-C3-C4 -34°; C2-C3-C5-C6 144°; C5-C6-C7-F8 122° | 0.110